# Computed bond lengths and angles (isolated molecules, atoms numbered as in the SMILES, hydrogens last)

## CP(C)c1cc2c[nH]c(C(=O)O)c2nc1C#N

bond	length (Å)
C1-P2	1.832
P2-C3	1.839
P2-C4	1.836
C4:C5	1.378
C5:C6	1.411
C6:C7	1.396
C7:N8	1.356
N8:C9	1.360
C9-C10	1.461
C10=O11	1.206
C10-O12	1.337
C9:C13	1.391
C13:N14	1.353
N14:C15	1.316
C15-C16	1.445
C16#N17	1.158
C15:C4	1.441
C13:C6	1.428

angle	value (degrees)
C1-P2-C3	98.9
C1-P2-C4	100.7
C3-P2-C4	100.0
P2-C4-C5	123.9
P2-C4-C15	118.2
C5-C4-C15	117.7
C4-C5-C6	118.6
C5-C6-C7	135.7
C5-C6-C13	117.9
C7-C6-C13	106.5
C6-C7-N8	107.1
C7-N8-C9	112.2
N8-C9-C10	121.8
N8-C9-C13	106.2

## COC(=O)c1cccc(C(=O)O)c1C#N

bond	length (Å)
C1-O2	1.434
O2-C3	1.330
C3=O4	1.205
C3-C5	1.496
C5:C6	1.391
C6:C7	1.386
C7:C8	1.386
C8:C9	1.392
C9-C10	1.494
C10=O11	1.204
C10-O12	1.337
C9:C13	1.406
C13-C14	1.439
C14#N15	1.157
C13:C5	1.405

angle	value (degrees)
C1-O2-C3	114.9
O2-C3-O4	124.6
O2-C3-C5	112.4
O4-C3-C5	123.0
C3-C5-C6	115.9
C3-C5-C13	123.9
C6-C5-C13	120.1
C5-C6-C7	120.7
C6-C7-C8	119.6
C7-C8-C9	120.8
C8-C9-C10	115.4
C8-C9-C13	119.9
C10-C9-C13	124.7
C9-C10-O11	123.1

## CCO[C@H](O)[C@H]1CCCCNCC1

bond	length (Å)
C1-C2	1.509
C2-O3	1.419
O3-C4	1.403
C4-O5	1.406
C4-C6	1.524
C6-C7	1.545
C7-C8	1.533
C8-C9	1.528
C9-C10	1.522
C10-N11	1.472
N11-C12	1.463
C12-C13	1.522
C13-C6	1.535

angle	value (degrees)
C1-C2-O3	108.0
C2-O3-C4	112.8
O3-C4-O5	111.0
O3-C4-C6	107.0
O5-C4-C6	113.4
C4-C6-C7	109.7
C4-C6-C13	111.9
C7-C6-C13	117.6
C6-C7-C8	117.4
C7-C8-C9	114.3
C8-C9-C10	117.0
C9-C10-N11	114.1
C10-N11-C12	113.2
N11-C12-C13	111.9

## CCOc1ncc(NC(C)=O)cn1

bond	length (Å)
C1-C2	1.507
C2-O3	1.433
O3-C4	1.335
C4:N5	1.325
N5:C6	1.339
C6:C7	1.390
C7-N8	1.403
N8-C9	1.369
C9-C10	1.509
C9=O11	1.215
C7:C12	1.396
C12:N13	1.321
N13:C4	1.337

angle	value (degrees)
C1-C2-O3	106.7
C2-O3-C4	116.8
O3-C4-N5	119.4
O3-C4-N13	113.8
N5-C4-N13	126.8
C4-N5-C6	117.2
N5-C6-C7	121.2
C6-C7-N8	125.8
C6-C7-C12	116.0
N8-C7-C12	118.3
C7-N8-C9	127.3
N8-C9-C10	114.4
N8-C9-O11	123.1
C10-C9-O11	122.5

## C(=N/c1cccc2c[nH]cc12)/c1ccnnn1

bond	length (Å)
C1=N2	1.273
N2-C3	1.411
C3:C4	1.369
C4:C5	1.427
C5:C6	1.367
C6:C7	1.421
C7:C8	1.388
C8:N9	1.364
N9:C10	1.362
C10:C11	1.388
C1-C12	1.486
C12:C13	1.386
C13:C14	1.379
C14:N15	1.337
N15:N16	1.321
N16:N17	1.321
C11:C3	1.425
N17:C12	1.341
C11:C7	1.438

angle	value (degrees)
N2-C1-C12	128.7
C1-N2-C3	121.2
N2-C3-C4	120.7
N2-C3-C11	120.5
C4-C3-C11	118.7
C3-C4-C5	121.1
C4-C5-C6	121.9
C5-C6-C7	118.4
C6-C7-C8	133.0
C6-C7-C11	120.1
C8-C7-C11	106.9
C7-C8-N9	107.0
C8-N9-C10	111.9
N9-C10-C11	106.6

## C(=N\c1cccc2c[nH]cc12)/c1ccnnn1

bond	length (Å)
C1=N2	1.277
N2-C3	1.401
C3:C4	1.375
C4:C5	1.421
C5:C6	1.367
C6:C7	1.419
C7:C8	1.387
C8:N9	1.360
N9:C10	1.364
C10:C11	1.391
C1-C12	1.468
C12:C13	1.387
C13:C14	1.376
C14:N15	1.341
N15:N16	1.319
N16:N17	1.323
C11:C3	1.434
N17:C12	1.340
C11:C7	1.442

angle	value (degrees)
N2-C1-C12	119.7
C1-N2-C3	120.2
N2-C3-C4	116.5
N2-C3-C11	125.2
C4-C3-C11	118.3
C3-C4-C5	122.3
C4-C5-C6	121.1
C5-C6-C7	118.5
C6-C7-C8	131.6
C6-C7-C11	121.0
C8-C7-C11	107.4
C7-C8-N9	107.0
C8-N9-C10	111.9
N9-C10-C11	107.1